Conformers (computed, isolated molecules, atoms numbered as in the SMILES, hydrogens last, from a machine-learned potential, ±0.1 kcal/mol)

c1cnc2c(c1)[C@@H]1CCNC[C@@H]1N2

| conformer | shape | energy above the lowest (kcal/mol) |
| --- | --- | --- |
| 1 | C5 on C7 equatorial; N13 on C12 axial | 0.00 |
| 2 | C5 on C7 equatorial; N13 on C12 axial | 1.57 |
| 3 | differs in other angles | 4.10 |
| 4 | differs in other angles | 4.39 |

c1cnc2c(c1)[C@@H]1CCNC[C@H]1N2

| conformer | shape | energy above the lowest (kcal/mol) |
| --- | --- | --- |
| 1 | C5 on C7 equatorial; N13 on C12 equatorial | 0.00 |
| 2 | C5 on C7 equatorial; N13 on C12 equatorial | 0.34 |
| 3 | differs in other angles | 5.23 |
| 4 | differs in other angles | 5.25 |

C=CCC[C@@H](C#N)CN

| conformer | shape | energy above the lowest (kcal/mol) |
| --- | --- | --- |
| 1 | C1-C2-C3-C4 122°; C2-C3-C4-C5 -59°; C3-C4-C5-C6 179°; C4-C5-C8-N9 -56°; C5-C8-N9-H20 -68° | 0.00 |
| 2 | C1-C2-C3-C4 -117°; C2-C3-C4-C5 -180°; C3-C4-C5-C6 61°; C4-C5-C8-N9 177°; C5-C8-N9-H20 -173° | 0.08 |
| 3 | C1-C2-C3-C4 1°; C2-C3-C4-C5 178°; C3-C4-C5-C6 61°; C4-C5-C8-N9 180°; C5-C8-N9-H20 60° | 0.31 |
| 4 | C1-C2-C3-C4 107°; C2-C3-C4-C5 59°; C3-C4-C5-C6 57°; C4-C5-C8-N9 -179°; C5-C8-N9-H20 60° | 0.37 |
| 5 | C1-C2-C3-C4 108°; C2-C3-C4-C5 60°; C3-C4-C5-C6 57°; C4-C5-C8-N9 176°; C5-C8-N9-H20 -173° | 0.41 |

C=CCBO

| conformer | shape | energy above the lowest (kcal/mol) |
| --- | --- | --- |
| 1 | C1-C2-C3-B4 88°; C2-C3-B4-O5 -18°; C3-B4-O5-H12 2° | 0.00 |
| 2 | C1-C2-C3-B4 122°; C2-C3-B4-O5 10°; C3-B4-O5-H12 179° | 1.60 |
| 3 | C1-C2-C3-B4 -117°; C2-C3-B4-O5 131°; C3-B4-O5-H12 -1° | 2.29 |
| 4 | C1-C2-C3-B4 106°; C2-C3-B4-O5 102°; C3-B4-O5-H12 2° | 2.89 |
| 5 | C1-C2-C3-B4 109°; C2-C3-B4-O5 133°; C3-B4-O5-H12 -1° | 2.96 |

C=C[C@@H](N/C=C/CC(C)=O)B(O)O

| conformer | shape | energy above the lowest (kcal/mol) |
| --- | --- | --- |
| 1 | C1-C2-C3-N4 147°; C2-C3-N4-C5 -77°; C3-N4-C5-C6 14°; C5-C6-C7-C8 119°; C6-C7-C8-C9 -59°; hydrogen bond N4-H···O12 2.27 Å | 0.00 |
| 2 | C1-C2-C3-N4 131°; C2-C3-N4-C5 -171°; C3-N4-C5-C6 -10°; C5-C6-C7-C8 104°; C6-C7-C8-C9 47° | 0.01 |
| 3 | C1-C2-C3-N4 132°; C2-C3-N4-C5 -49°; C3-N4-C5-C6 163°; C5-C6-C7-C8 -103°; C6-C7-C8-C9 -53° | 3.46 |
| 4 | C1-C2-C3-N4 132°; C2-C3-N4-C5 176°; C3-N4-C5-C6 18°; C5-C6-C7-C8 119°; C6-C7-C8-C9 -44° | 6.48 |

C=C[C@@H](N/C=C\CC(C)=O)B(O)O

| conformer | shape | energy above the lowest (kcal/mol) |
| --- | --- | --- |
| 1 | C1-C2-C3-N4 -9°; C2-C3-N4-C5 -170°; C3-N4-C5-C6 166°; C5-C6-C7-C8 -72°; C6-C7-C8-C9 -87°; hydrogen bond N4-H···O10 2.07 Å | 0.00 |
| 2 | C1-C2-C3-N4 -126°; C2-C3-N4-C5 -158°; C3-N4-C5-C6 -155°; C5-C6-C7-C8 70°; C6-C7-C8-C9 85°; hydrogen bond N4-H···O10 2.13 Å; hydrogen bond O13-H···O10 1.92 Å | 0.02 |
| 3 | C1-C2-C3-N4 137°; C2-C3-N4-C5 -83°; C3-N4-C5-C6 -156°; C5-C6-C7-C8 70°; C6-C7-C8-C9 86°; hydrogen bond N4-H···O10 2.12 Å; hydrogen bond O13-H···O10 1.99 Å | 0.31 |